Enthalpies of isomers (computed, gas phase, 298.15 K, machine-learned potential, ±1 kJ/mol):

**C9H18OP2**

| isomer | relative enthalpy (kJ/mol) |
| --- | --- |
| C=CO[C@@H](/C=C\P(C)C)P(C)C | 8.1 |
| C=CO[C@@H](/C=C/P(C)C)P(C)C | 0.0 |

**C13H24Si**

| isomer | relative enthalpy (kJ/mol) |
| --- | --- |
| C=C[C@H](C[C@H](C=C)C(=C)C)[Si](C)(C)C | 1.5 |
| C=C[C@@H](C[C@H](C=C)[Si](C)(C)C)C(=C)C | 0.0 |

**C2H5BF2**

| isomer | relative enthalpy (kJ/mol) |
| --- | --- |
| BCC(F)F | 180.9 |
| CBC(F)F | 175.8 |
| FBCCF | 0.0 |